## Calculated molecules in contact (gas phase, best geometry found, against the relaxed molecules far apart, ±0.4 kJ/mol)

| pair | energy gained on contact (kJ/mol) |
| --- | --- |
| CBr with C=CC=O | 9.1 |
| CCC(Cl)CC with Cl | 15.3 |
| C[C@@H](F)CCl with Cl | 15.9 |
| C[S@@](=O)N1CC1 with c1ccoc1 | 16.4 |
| CC(=O)CC=S with C#N | 19.3 |
| CC(C)=O with c1ccc2ccccc2c1 | 21.5 |
| C=CCC#CC with N#Cc1ccccc1 | 22.2 |
| COC=O with CNC(C)=O | 23.5 |
| N=CC[N+](=O)[O-] with c1ccccc1 | 25.0 |
| PCCCl with CNC(C)=O | 27.9 |
| N/C=C/C=C/O with CNC | 41.7 |
| [Cl-] with O=c1cccc[nH]1 | 99.6 |

13
CBr and C=CC=O, energy gained on contact 9.1 kJ/mol
C -2.993 -1.119 0.347
Br -4.873 -1.568 0.517
H -2.925 -0.070 0.096
H -2.574 -1.733 -0.438
H -2.515 -1.322 1.296
C 3.055 1.258 -0.462
C 1.927 0.602 -0.746
C 0.972 0.285 0.324
O -0.069 -0.309 0.150
H 3.274 1.560 0.554
H 3.782 1.505 -1.221
H 1.672 0.281 -1.747
H 1.267 0.630 1.331

19
CCC(Cl)CC and Cl, energy gained on contact 15.3 kJ/mol
C -2.231 -0.804 0.657
C -1.555 -0.368 -0.638
C -0.169 0.207 -0.403
Cl 0.404 0.938 -1.961
C 0.853 -0.801 0.083
C 2.219 -0.205 0.387
H -1.717 -1.642 1.125
H -2.264 0.017 1.374
H -3.256 -1.114 0.460
H -2.164 0.391 -1.129
H -1.475 -1.208 -1.331
H -0.224 1.051 0.286
H 0.936 -1.598 -0.659
H 0.447 -1.252 0.991
H 2.135 0.608 1.109
H 2.683 0.194 -0.513
H 2.882 -0.960 0.804
Cl 1.357 3.685 0.159
H 1.139 2.860 -0.802

13
C[C@@H](F)CCl and Cl, energy gained on contact 15.9 kJ/mol
C 0.675 -0.986 -0.264
C -0.282 0.105 0.131
F 0.370 1.345 -0.017
C -1.519 0.204 -0.735
Cl -2.565 -1.209 -0.466
H 0.194 -1.955 -0.157
H 1.556 -0.959 0.373
H 0.981 -0.855 -1.301
H -0.567 0.029 1.180
H -2.090 1.090 -0.477
H -1.253 0.228 -1.788
Cl 2.677 1.370 2.225
H 1.823 1.595 1.297